Reaction enthalpies from bond strengths, computed (isolated molecules, 298.15 K, bond dissociation enthalpies in kJ/mol, from a machine-learned potential, ±2 kJ/mol):

CC(=O)OC(C)Cc1cccs1 + chlorine, ClCl → CC(=O)OC(C)C(Cl)c1cccs1 + hydrogen chloride, Cl: ΔH -117 kJ/mol
  broken: C-H in CC(=O)OC(C)Cc1cccs1 362, Cl-Cl in chlorine, ClCl 242
  formed: C-Cl in CC(=O)OC(C)C(Cl)c1cccs1 290, H-Cl in hydrogen chloride, Cl 431